Computed bonds broken and formed (isolated molecules, 298.15 K, bond dissociation enthalpies in kcal/mol, from a machine-learned potential, ±0.5 kcal/mol):

O=NOCCCCO + water, O → ethylene glycol, OCCO + CCON=O: ΔH 10.9 kcal/mol
  broken: C-C in O=NOCCCCO 90.8, O-H in water, O 118.6
  formed: C-O in ethylene glycol, OCCO 95.7, C-H in CCON=O 102.8